## Vibrations of Cc1c(C#N)cc2cccc(NN)c2c1/N=C\c1cn[nH]n1, C15H13N7 (computed, isolated molecules, harmonic)

Vibrational wavenumbers, cm⁻¹: 22, 38, 51, 59, 102, 112, 125, 141, 146, 152, 214, 219, 224, 296, 305, 322, 332, 335, 374, 423, 438, 446, 462, 500, 528, 542, 550, 584, 586, 617, 632, 652, 665, 694, 711, 726, 727, 765, 800, 818, 844, 870, 873, 883, 906, 938, 969, 980, 990, 1008, 1024, 1032, 1059, 1077, 1105, 1160, 1166, 1182, 1218, 1235, 1244, 1247, 1271, 1317, 1326, 1328, 1350, 1380, 1390, 1399, 1424, 1437, 1454, 1473, 1489, 1493, 1499, 1522, 1541, 1562, 1618, 1635, 1660, 1691, 1701, 2277, 3036, 3105, 3142, 3143, 3186, 3198, 3202, 3216, 3281, 3441, 3552, 3590, 3669
Zero-point energy: 708.4 kJ/mol
Entropy at 298.15 K (vibrations below 60 cm^-1 counted as 60): 579.6 J/(mol K)
Rotational constants (GHz): 0.317, 0.290, 0.197